# Electron affinities of radicals, computed (gas phase, 298.15 K, from a machine-learned potential, ±0.5 kcal/mol)

radical	anion	electron affinity (kcal/mol)
[O]C(=O)COCCc1ccccc1	O=C([O-])COCCc1ccccc1	87.0
O=C(O)[CH]OCCc1ccccc1	O=C(O)[CH-]OCCc1ccccc1	35.3
N#Cc1cncnc1[NH]	N#Cc1cncnc1[NH-]	79.1
O=C(OCF)[C](O)F	O=C(OCF)[C-](O)F	37.4
[O]C(F)C(=O)OCF	O=C(OCF)C([O-])F	78.7
[O]N1CCOC([N+](=O)[O-])C1	O=[N+]([O-])C1CN([O-])CCO1	31.2